Enthalpies of isomers (calculated, isolated molecules, 298.15 K)

C6H6ClN3O (±0.2 kcal/mol):

| isomer | relative enthalpy (kcal/mol) |
| --- | --- |
| C=CO/N=C/c1c[nH]c(Cl)n1 | 1.6 |
| C=CO/N=C\c1c[nH]c(Cl)n1 | 0.0 |

C7H8O2S (±0.5 kcal/mol):

| isomer | relative enthalpy (kcal/mol) |
| --- | --- |
| C#CC(=O)/C=C/[C@H](O)SC | 65.8 |
| COC(=O)c1cscc1C | 0.0 |
| C=Cc1ccc([S@](C)=O)o1 | 51.1 |
| CC(=O)[C@H](O)c1cccs1 | 10.8 |
| C#C/C=C/C=C/S(C)(=O)=O | 74.0 |
| C#CCC(=O)SC[C@H]1CO1 | 73.5 |
| C[S@](=O)[C@@H]1C=CC=CC1=O | 39.2 |
| CSc1ccc(OO)cc1 | 69.7 |

C7H11Cl (±0.18 kcal/mol):

| isomer | relative enthalpy (kcal/mol) |
| --- | --- |
| C=C(/C=C/CC)CCl | 0.0 |
| C=C(/C=C\CC)CCl | 3.2 |